**Calculated reaction enthalpies from bond strengths (gas phase, 298.15 K, bond dissociation enthalpies in kJ/mol, ±2 kJ/mol)**

O=NOCc1ccco1 + bromine (BrBr) -> O=NOCBr + 2-bromofuran (Brc1ccco1): ΔH 5.8 kJ/mol
  broken: C-C in O=NOCc1ccco1 452.5, Br-Br in bromine (BrBr) 192.5
  formed: C-Br in O=NOCBr 279.6, C-Br in 2-bromofuran (Brc1ccco1) 359.6

C=C(C)COO + chlorine (ClCl) -> hydrogen chloride (Cl) + C=C(CCl)COO: ΔH -115.3 kJ/mol
  broken: H-C in C=C(C)COO 370.4, Cl-Cl in chlorine (ClCl) 242.0
  formed: H-Cl in hydrogen chloride (Cl) 431.1, C-Cl in C=C(CCl)COO 296.6

CC(=O)COO + water (O) -> CC(=O)CO + hydrogen peroxide (OO): ΔH 23.3 kJ/mol
  broken: C-O in CC(=O)COO 268.8, O-H in water (O) 496.4
  formed: C-O in CC(=O)CO 378.1, O-H in hydrogen peroxide (OO) 363.8

CC(C)(C)COO + chloromethane (CCl) -> ethane (CC) + CC(C)(Cl)COO: ΔH -14.9 kJ/mol
  broken: C-C in CC(C)(C)COO 365.1, C-Cl in chloromethane (CCl) 349.7
  formed: C-C in ethane (CC) 376.5, C-Cl in CC(C)(Cl)COO 353.2